## Computed proton affinities (isolated molecules, 298.15 K, from a machine-learned potential, ±1.9 kJ/mol)

### O=C(O)CNCBr

ion formed,atom,proton affinity (kJ/mol)
O=C(O)C[NH2+]CBr,N,865.6
OC(=[OH+])CNCBr,O,816.0

### O=C(O)CNCCc1ccccc1

ion formed,atom,proton affinity (kJ/mol)
O=C(O)C[NH2+]CCc1ccccc1,N,953.3

### O=C(O)CNCS

ion formed,atom,proton affinity (kJ/mol)
O=C(O)C[NH2+]CS,N,902.1

### O=CCNCC(F)(F)F

ion formed,atom,proton affinity (kJ/mol)
O=CC[NH2+]CC(F)(F)F,N,873.4

### O=CCNCC1CC1

ion formed,atom,proton affinity (kJ/mol)
O=CC[NH2+]CC1CC1,N,940.0

### O=CCNCCc1ccccc1

ion formed,atom,proton affinity (kJ/mol)
O=CC[NH2+]CCc1ccccc1,N,953.1

### O=CCNCCl

ion formed,atom,proton affinity (kJ/mol)
O=CC[NH2+]CCl,N,864.8

### O=CCNCF

ion formed,atom,proton affinity (kJ/mol)
O=CC[NH2+]CF,N,861.1
[OH+]=CCNCF,O,814.0